Computed bond lengths and angles (gas phase, atoms numbered as in the SMILES, hydrogens last)

N#C[C@@H](C[C@H]1CO1)c1ccc([N+](=O)[O-])cc1:

bond: length (Å)
N1#C2: 1.156
C2-C3: 1.466
C3-C4: 1.542
C4-C5: 1.499
C5-C6: 1.460
C6-O7: 1.432
C3-C8: 1.513
C8:C9: 1.395
C9:C10: 1.387
C10:C11: 1.386
C11-N12: 1.469
N12=O13: 1.221
N12-O14: 1.222
C11:C15: 1.385
C15:C16: 1.389
O7-C5: 1.431
C16:C8: 1.393
C3-H17: 1.092
C4-H18: 1.090
C4-H19: 1.091
C5-H20: 1.085
C6-H21: 1.083
C6-H22: 1.082
C9-H23: 1.082
C10-H24: 1.078
C15-H25: 1.078
C16-H26: 1.081

angle: value (degrees)
N1-C2-C3: 177.5
C2-C3-C4: 109.6
C2-C3-C8: 111.8
C4-C3-C8: 111.0
C3-C4-C5: 111.4
C4-C5-C6: 121.2
C4-C5-O7: 114.5
C6-C5-O7: 59.4
C5-C6-O7: 59.3
C6-O7-C5: 61.3
C3-C8-C9: 118.5
C3-C8-C16: 121.9
C9-C8-C16: 119.6
C8-C9-C10: 120.7

NN[C@@]1(OC(F)(F)F)COC[C@@H](Oc2cc(O)ncn2)C1:

bond: length (Å)
N1-N2: 1.421
N2-C3: 1.431
C3-O4: 1.462
O4-C5: 1.338
C5-F6: 1.339
C5-F7: 1.332
C5-F8: 1.329
C3-C9: 1.529
C9-O10: 1.416
O10-C11: 1.412
C11-C12: 1.518
C12-O13: 1.444
O13-C14: 1.341
C14:C15: 1.389
C15:C16: 1.383
C16-O17: 1.338
C16:N18: 1.334
N18:C19: 1.326
C19:N20: 1.332
C12-C21: 1.521
C21-C3: 1.524
N20:C14: 1.330
N1-H22: 1.009
N1-H23: 1.013
N2-H24: 1.009
C9-H25: 1.095
C9-H26: 1.082
C11-H27: 1.098
C11-H28: 1.086
C12-H29: 1.088
C15-H30: 1.078
O17-H31: 0.965
C19-H32: 1.082
C21-H33: 1.089
C21-H34: 1.090

angle: value (degrees)
N1-N2-C3: 113.9
N2-C3-O4: 112.0
N2-C3-C9: 114.5
N2-C3-C21: 109.2
O4-C3-C9: 109.1
O4-C3-C21: 102.1
C9-C3-C21: 109.3
C3-O4-C5: 122.0
O4-C5-F6: 113.5
O4-C5-F7: 114.0
O4-C5-F8: 107.1
F6-C5-F7: 107.0
F6-C5-F8: 107.5
F7-C5-F8: 107.4

C[S@@](=O)CC(=S)[C@@H]1CO1:

bond: length (Å)
C1-S2: 1.788
S2=O3: 1.481
S2-C4: 1.841
C4-C5: 1.494
C5=S6: 1.628
C5-C7: 1.483
C7-C8: 1.472
C8-O9: 1.426
O9-C7: 1.431
C1-H10: 1.087
C1-H11: 1.088
C1-H12: 1.087
C4-H13: 1.089
C4-H14: 1.090
C7-H15: 1.082
C8-H16: 1.082
C8-H17: 1.082

angle: value (degrees)
C1-S2-O3: 106.3
C1-S2-C4: 99.8
O3-S2-C4: 109.2
S2-C4-C5: 117.4
C4-C5-S6: 122.5
C4-C5-C7: 117.8
S6-C5-C7: 119.6
C5-C7-C8: 121.8
C5-C7-O9: 116.4
C8-C7-O9: 58.8
C7-C8-O9: 59.1
C8-O9-C7: 62.0

C[S@@](=O)CC(=S)[C@H]1CO1:

bond: length (Å)
C1-S2: 1.796
S2=O3: 1.482
S2-C4: 1.827
C4-C5: 1.500
C5=S6: 1.623
C5-C7: 1.482
C7-C8: 1.472
C8-O9: 1.426
O9-C7: 1.430
C1-H10: 1.087
C1-H11: 1.089
C1-H12: 1.088
C4-H13: 1.090
C4-H14: 1.089
C7-H15: 1.082
C8-H16: 1.083
C8-H17: 1.082

angle: value (degrees)
C1-S2-O3: 106.2
C1-S2-C4: 95.0
O3-S2-C4: 106.8
S2-C4-C5: 110.2
C4-C5-S6: 122.0
C4-C5-C7: 117.4
S6-C5-C7: 120.6
C5-C7-C8: 120.1
C5-C7-O9: 116.9
C8-C7-O9: 58.9
C7-C8-O9: 59.1
C8-O9-C7: 62.1